Calculated reaction enthalpies from bond strengths (gas phase, 298.15 K, bond dissociation enthalpies in kcal/mol, ±0.5 kcal/mol):

N#CC1CCC(S)C1 + Cl → N#CC1CCC(Cl)C1 + S: ΔH 1.0 kcal/mol
  broken: C-S in N#CC1CCC(S)C1 71.5, Cl-H in Cl 103.0
  formed: C-Cl in N#CC1CCC(Cl)C1 82.6, S-H in S 90.9

O=C(NCCl)NCCc1ccccc1 + O → O=C(O)NCCc1ccccc1 + NCCl: ΔH 1.0 kcal/mol
  broken: C-N in O=C(NCCl)NCCc1ccccc1 95.7, O-H in O 118.6
  formed: C-O in O=C(O)NCCc1ccccc1 109.4, N-H in NCCl 103.9